Geometry, computed (isolated molecules, Å, at the energy minimum)

24
C11H10N2O
N -0.8012 -1.0548 -3.0581
H 1.5370 -2.2216 0.4750
C -1.5361 1.3772 1.2160
H -2.1058 -0.2130 2.5370
H -0.7053 2.7431 -0.2137
C -0.4687 -0.7941 1.2836
C 1.4131 -1.4070 -0.2386
C 2.6023 -1.2845 -1.9926
N 2.6895 -0.8601 -0.7008
C 1.2300 -1.9596 -1.7003
H -2.8571 2.1325 2.7336
C 0.3187 0.8660 -0.2585
C 0.0999 -1.4616 -2.4584
C 0.4127 -0.4180 0.2743
O 3.3129 -1.1895 -2.9497
H -0.3997 -1.7856 1.7137
C -2.5960 2.3272 1.6952
H -3.5031 2.2219 1.0990
C -0.6441 1.7493 0.2100
C -1.4316 0.0937 1.7480
H 3.4143 -0.3553 -0.2181
H 1.2846 -3.0439 -1.7673
H -2.2637 3.3601 1.6122
H 0.9973 1.1776 -1.0415

Structure: Cc1ccc([C@@H]2NC(=O)[C@@H]2C#N)cc1

40
C12H23N3OS
C 2.4074 1.0794 1.0682
H 0.6084 0.8939 2.1994
N 0.5339 -0.4706 0.5669
H -0.3399 2.0920 0.4895
H -1.5368 1.4899 2.1463
C -0.4157 0.3473 -3.0781
H 1.6546 -1.6261 -0.5306
H 1.0926 -1.3851 3.0946
S -1.0247 2.6219 -1.6490
N 1.6294 -2.0092 -1.4695
C 1.8575 -0.7885 2.6030
C -1.5587 -0.6710 2.0411
H 2.0555 1.9377 0.4992
C 1.2740 0.2298 1.6293
C -0.7994 1.4625 -0.2861
H 2.0903 -2.8779 -1.6791
H 1.1199 0.8099 -0.9471
H 0.5582 0.7850 -3.3120
H -1.1137 -1.6656 0.1998
C -0.5633 -1.3046 1.0633
H -3.1351 0.7885 1.9608
H -2.7943 1.5988 -0.0563
H -1.5049 2.0381 -3.8662
C -2.1009 0.7013 1.6291
H 3.0073 1.4587 1.8938
H 3.0537 0.4799 0.4249
H 2.4213 -0.2715 3.3780
C 0.5152 -1.7453 -2.1954
H 2.5350 -1.4635 2.0777
C -0.3047 -0.5093 -1.8076
H -2.4381 1.0285 -2.7599
H -2.3843 -1.3794 2.1339
H -1.3104 -0.8756 -1.5914
H -0.6874 -0.3195 -3.8958
C -1.4504 1.4463 -2.9534
C 0.1955 0.3342 -0.6213
H -1.1130 -0.5861 3.0347
O 0.1816 -2.4134 -3.1592
N -2.0778 0.9273 0.1838
H -0.1377 -2.1888 1.5407

Structure: CC(C)N1CCCN[C@@H]2SCC[C@@H](C(N)=O)[C@@H]21

25
C7H14N2O2
H 0.8953 0.8691 -3.4820
N 0.5709 -0.8887 -0.6022
H -3.1969 0.0212 2.4412
H 0.9349 -0.6999 2.7071
H -0.1144 1.2599 -2.1019
C 0.7655 -0.6824 -2.0232
H -2.7996 0.5786 0.8280
C 0.8273 0.7938 -2.3949
C -2.5458 0.6930 1.8792
H -0.0612 -1.1641 -2.5425
H -2.6937 1.7114 2.2241
H 1.3357 -1.0325 0.0393
H 1.6911 -1.1834 -2.3078
C -0.6475 -0.8692 -0.0459
O -1.6931 -0.7311 -0.6657
H 2.0232 2.5648 -2.0313
O -0.3639 0.9259 2.8086
C 1.9999 1.5144 -1.7470
C -0.6380 -1.0300 1.4881
H 0.6735 -2.2977 2.4181
H 1.9353 1.4683 -0.6599
H -1.3946 -1.7901 1.6961
N 0.6734 -1.3799 2.0016
C -1.1256 0.2827 2.1201
H 2.9482 1.0659 -2.0472

Structure: CCCNC(=O)[C@@H](N)C(C)=O